Vibrations, computed (gas phase, harmonic)

COc1cccc2ccncc12, C10H9NO:

Frequencies (harmonic, cm-1): 87, 136, 178, 209, 239, 292, 342, 411, 458, 474, 488, 535, 588, 631, 670, 742, 754, 807, 813, 841, 881, 886, 957, 983, 994, 1018, 1064, 1088, 1148, 1184, 1186, 1201, 1220, 1245, 1281, 1308, 1347, 1412, 1430, 1468, 1476, 1497, 1506, 1517, 1536, 1620, 1635, 1676, 3027, 3098, 3163, 3179, 3185, 3193, 3197, 3202, 3225
Zero-point energy: 105.7 kcal/mol
Entropy at 298.15 K (vibrations below 60 cm^-1 counted as 60): 394.4 J/(mol K)
Rotational constants (GHz): 1.661, 0.848, 0.563

COc1cccc2ccsc12, C9H8OS:

Frequencies (harmonic, cm-1): 85, 151, 182, 201, 240, 295, 334, 430, 468, 498, 538, 559, 617, 648, 696, 706, 742, 779, 797, 847, 872, 904, 972, 988, 1069, 1095, 1133, 1137, 1184, 1199, 1218, 1245, 1301, 1378, 1380, 1435, 1476, 1501, 1506, 1517, 1551, 1616, 1646, 3026, 3095, 3162, 3186, 3202, 3216, 3220, 3246
Zero-point energy: 92.2 kcal/mol
Entropy at 298.15 K (vibrations below 60 cm^-1 counted as 60): 391.4 J/(mol K)
Rotational constants (GHz): 1.554, 0.950, 0.592

COc1cccc2cnnc(S[C@H]3CCCC[C@](F)(C=O)C3)c12, C17H19FN2O2S:

Frequencies (harmonic, cm-1): 25, 30, 42, 57, 78, 96, 99, 128, 152, 178, 197, 207, 229, 233, 253, 255, 292, 298, 311, 330, 338, 358, 403, 428, 454, 462, 467, 492, 498, 505, 508, 517, 548, 625, 626, 653, 672, 730, 773, 787, 794, 818, 820, 822, 830, 875, 882, 917, 932, 944, 966, 970, 974, 989, 1017, 1021, 1046, 1057, 1085, 1106, 1109, 1116, 1147, 1154, 1182, 1197, 1202, 1215, 1219, 1246, 1251, 1256, 1272, 1284, 1308, 1312, 1321, 1329, 1351, 1380, 1385, 1390, 1392, 1394, 1400, 1402, 1421, 1463, 1481, 1483, 1491, 1493, 1499, 1505, 1507, 1509, 1516, 1585, 1630, 1659, 1786, 2979, 3018, 3022, 3028, 3032, 3051, 3055, 3064, 3070, 3077, 3081, 3100, 3101, 3118, 3165, 3173, 3190, 3205, 3227
Zero-point energy: 211.9 kcal/mol
Entropy at 298.15 K (vibrations below 60 cm^-1 counted as 60): 618.7 J/(mol K)
Rotational constants (GHz): 0.463, 0.153, 0.123

COc1cccc2cnnc(S[C@H]3CCCC[C@@](F)(C=O)C3)c12, C17H19FN2O2S:

Frequencies (harmonic, cm-1): 23, 28, 42, 60, 78, 90, 98, 123, 146, 147, 184, 198, 217, 230, 240, 252, 280, 292, 296, 336, 339, 356, 374, 395, 452, 459, 462, 475, 504, 507, 509, 517, 547, 626, 646, 654, 672, 736, 773, 787, 794, 817, 822, 826, 830, 860, 881, 884, 931, 964, 967, 972, 982, 988, 1017, 1032, 1045, 1061, 1076, 1104, 1109, 1120, 1154, 1156, 1181, 1198, 1201, 1204, 1215, 1245, 1250, 1262, 1277, 1283, 1310, 1316, 1320, 1349, 1356, 1379, 1382, 1389, 1392, 1395, 1401, 1404, 1427, 1463, 1471, 1481, 1491, 1492, 1497, 1505, 1507, 1508, 1516, 1584, 1630, 1659, 1786, 2955, 3007, 3027, 3029, 3037, 3046, 3048, 3072, 3077, 3084, 3097, 3100, 3102, 3123, 3165, 3172, 3190, 3205, 3227
Zero-point energy: 211.6 kcal/mol
Entropy at 298.15 K (vibrations below 60 cm^-1 counted as 60): 625.7 J/(mol K)
Rotational constants (GHz): 0.459, 0.139, 0.118

COc1cccc2nnccc12, C9H8N2O:

Frequencies (harmonic, cm-1): 87, 138, 180, 208, 239, 292, 343, 406, 453, 475, 496, 560, 588, 625, 677, 736, 765, 825, 835, 862, 892, 892, 989, 994, 1028, 1050, 1080, 1110, 1166, 1184, 1185, 1211, 1224, 1288, 1296, 1329, 1431, 1443, 1472, 1491, 1506, 1517, 1534, 1592, 1631, 1669, 3027, 3098, 3164, 3194, 3204, 3220, 3223, 3224
Zero-point energy: 97.7 kcal/mol
Entropy at 298.15 K (vibrations below 60 cm^-1 counted as 60): 393.2 J/(mol K)
Rotational constants (GHz): 1.731, 0.834, 0.565

COc1cccc2nnsc12, C7H6N2OS:

Frequencies (harmonic, cm-1): 88, 153, 184, 212, 241, 296, 334, 430, 494, 507, 536, 556, 607, 644, 668, 734, 771, 799, 852, 886, 981, 1002, 1073, 1121, 1133, 1183, 1198, 1219, 1271, 1300, 1348, 1402, 1444, 1476, 1507, 1516, 1521, 1614, 1643, 3030, 3101, 3168, 3198, 3219, 3226
Zero-point energy: 77.0 kcal/mol
Entropy at 298.15 K (vibrations below 60 cm^-1 counted as 60): 388.3 J/(mol K)
Rotational constants (GHz): 1.616, 0.934, 0.594